Deprotonation enthalpies, computed (isolated molecules, 298.15 K, from a machine-learned potential, ±0.5 kcal/mol)

O=C1CC(C2CC2)CO1

| ion formed | atom | deprotonation enthalpy (kcal/mol) |
| --- | --- | --- |
| O=C1[CH-]C(C2CC2)CO1 | C | 367.3 |

O=C1CC(C2CO2)CO1

| ion formed | atom | deprotonation enthalpy (kcal/mol) |
| --- | --- | --- |
| O=C1[CH-]C(C2CO2)CO1 | C | 362.6 |

O=C1CC(CCO)CO1

| ion formed | atom | deprotonation enthalpy (kcal/mol) |
| --- | --- | --- |
| O=C1[CH-]C(CCO)CO1 | C | 360.3 |
| O=C1CC(CC[O-])CO1 | O | 362.6 |

O=C1CC(CCl)CO1

| ion formed | atom | deprotonation enthalpy (kcal/mol) |
| --- | --- | --- |
| O=C1[CH-]C(CCl)CO1 | C | 358.1 |

O=C1CC(CF)CO1

| ion formed | atom | deprotonation enthalpy (kcal/mol) |
| --- | --- | --- |
| O=C1[CH-]C(CF)CO1 | C | 360.7 |

O=C1CC(CO)CO1

| ion formed | atom | deprotonation enthalpy (kcal/mol) |
| --- | --- | --- |
| O=C1CC(C[O-])CO1 | O | 360.3 |
| O=C1[CH-]C(CO)CO1 | C | 362.8 |

O=C1CC(F)CO1

| ion formed | atom | deprotonation enthalpy (kcal/mol) |
| --- | --- | --- |
| O=C1[CH-]C(F)CO1 | C | 353.4 |

O=C1CC(O)CO1

| ion formed | atom | deprotonation enthalpy (kcal/mol) |
| --- | --- | --- |
| O=C1[CH-]C(O)CO1 | C | 356.3 |
| O=C1CC([O-])CO1 | O | 357.6 |